## Conformers of C=CCCC(=N)OCCOC (calculated, gas phase, atoms numbered as in the SMILES, hydrogens last, machine-learned potential, ±0.1 kcal/mol)

conformer	shape	energy above the lowest (kcal/mol)
1	C1-C2-C3-C4 -118°; C2-C3-C4-C5 -175°; C3-C4-C5-N6 -110°; C4-C5-O7-C8 -176°; C5-O7-C8-C9 179°	0.00
2	C1-C2-C3-C4 0°; C2-C3-C4-C5 -179°; C3-C4-C5-N6 -110°; C4-C5-O7-C8 -176°; C5-O7-C8-C9 81°	0.13
3	C1-C2-C3-C4 1°; C2-C3-C4-C5 -180°; C3-C4-C5-N6 -112°; C4-C5-O7-C8 -177°; C5-O7-C8-C9 178°	0.14
4	C1-C2-C3-C4 -120°; C2-C3-C4-C5 -68°; C3-C4-C5-N6 -97°; C4-C5-O7-C8 -172°; C5-O7-C8-C9 170°	0.41
5	C1-C2-C3-C4 -117°; C2-C3-C4-C5 -177°; C3-C4-C5-N6 -107°; C4-C5-O7-C8 -179°; C5-O7-C8-C9 -178°	0.60